**Calculated bond strengths (isolated molecules, 298.15 K, from a machine-learned potential, ±0.5 kcal/mol)**

Sc1ccc(Br)[nH]1:

bond: radicals formed; bond dissociation enthalpy (kcal/mol)
- C-S: [SH] + Brc1cc[c][nH]1; 95.7
- C-Br: Sc1cc[c][nH]1 + [Br]; 86.4
- S-H: [S]c1ccc(Br)[nH]1 + [H]; 71.1
- C-H: Sc1[c]cc(Br)[nH]1 + [H]; 119.9
- C-H: Sc1c[c]c(Br)[nH]1 + [H]; 120.4
- N-H: SC1=CC=C(Br)[N]1 + [H]; 83.5

Sc1ccc(C2CC2)[nH]1:

- C-S: [SH] + [c]1ccc(C2CC2)[nH]1; 95.6
- C-C: Sc1cc[c][nH]1 + [CH]1CC1; 119.8
- S-H: [S]c1ccc(C2CC2)[nH]1 + [H]; 69.6
- C-H: Sc1[c]cc(C2CC2)[nH]1 + [H]; 119.7
- C-H: Sc1c[c]c(C2CC2)[nH]1 + [H]; 119.1
- C-H: Sc1ccc([C]2CC2)[nH]1 + [H]; 95.9
- C-H: Sc1ccc(C2[CH]C2)[nH]1 + [H]; 108.7
- N-H: SC1=CC=C(C2CC2)[N]1 + [H]; 82.1

[SiH3]c1ccc(Cc2ccccc2)[nH]1:

- C-Si: [SiH3] + [c]1ccc(Cc2ccccc2)[nH]1; 107.8
- C-C: [SiH3]c1cc[c][nH]1 + [CH2]c1ccccc1; 99.2
- C-C: [CH2]c1ccc([SiH3])[nH]1 + [c]1ccccc1; 88.7
- Si-H: [SiH2]c1ccc(Cc2ccccc2)[nH]1 + [H]; 89.7
- C-H: [SiH3]c1[c]cc(Cc2ccccc2)[nH]1 + [H]; 118.6
- C-H: [SiH3]c1c[c]c(Cc2ccccc2)[nH]1 + [H]; 119.2
- C-H: [SiH3]c1ccc([CH]c2ccccc2)[nH]1 + [H]; 80.3
- C-H: [SiH3]c1ccc(Cc2[c]cccc2)[nH]1 + [H]; 112.6
- C-H: [SiH3]c1ccc(Cc2c[c]ccc2)[nH]1 + [H]; 112.6
- C-H: [SiH3]c1ccc(Cc2cc[c]cc2)[nH]1 + [H]; 113.0
- N-H: [SiH3]C1=CC=C(Cc2ccccc2)[N]1 + [H]; 94.5